Reaction thermochemistry, calculated (isolated molecules, 298.15 K, ±0.7 kcal/mol)

reaction: heat of reaction (kcal/mol), Gibbs energy of reaction (kcal/mol)
CN(C)C1COCOC1 + ClCl (chlorine) ⇌ CN(C)C1COCOC1Cl + Cl (hydrogen chloride): -32.0, -31.1
CN(C)C1COCOC1 + ClCl (chlorine) ⇌ CN(CCl)C1COCOC1 + Cl (hydrogen chloride): -33.8, -33.3
C=CN(C)C(Sc1cnon1)n1nccn1 + O[N+](=O)[O-] (nitric acid) ⇌ C=CN(C)C(Sc1nonc1[N+](=O)[O-])n1nccn1 + O (water): -17.0, -14.5
C=CN(C)C(Sc1cnon1)n1nccn1 + Br (hydrogen bromide) ⇌ CN(CCBr)C(Sc1cnon1)n1nccn1: -11.8, -0.2
CS(=O)(=O)C1CCN(C(N)=O)C1 + ClCl (chlorine) ⇌ CS(=O)(=O)C1CN(C(N)=O)CC1Cl + Cl (hydrogen chloride): -27.7, -27.4
CS(=O)(=O)C1CCN(C(N)=O)C1 + O (water) ⇌ CS(=O)(=O)C1CCN(C(=O)O)C1 + N (ammonia): -0.4, -0.4
CC(=O)Oc1ccnc(C(C)C)n1 + ClCl (chlorine) ⇌ CC(=O)Oc1ccnc(C(C)(C)Cl)n1 + Cl (hydrogen chloride): -30.0, -28.8
CC(=O)Oc1ccnc(C(C)C)n1 + C (methane) ⇌ CC(=O)Oc1ccnc(C)n1 + CCC (propane): 4.2, 1.7
[N-]=[N+]=NCOC(F)(F)F + C#C (acetylene) ⇌ FC(F)(F)OCn1ccnn1: -64.0, -51.3
[N-]=[N+]=NCOC(F)(F)F + [H][H] (hydrogen) ⇌ NCOC(F)(F)F + N#N (nitrogen): -82.7, -84.9
CC(=O)OCOC(=O)OCC(C)C + O (water) ⇌ CC(=O)OCO + CC(C)COC(=O)O: -2.3, -3.9
CC(=O)OCOC(=O)OCC(C)C + C (methane) ⇌ CC(C)C (isobutane) + COC(=O)OCOC(C)=O: 5.2, 3.1
C=CC1CCCC(C=O)C1 + C#N (hydrogen cyanide) ⇌ C=CC1CCCC(C(O)C#N)C1: -14.0, -2.8
C=CC1CCCC(C=O)C1 + CN (methylamine) ⇌ C=CC1CCCC(C=NC)C1 + O (water): -4.9, -3.5
C#CCNC(=O)COC + [H][H] (hydrogen) ⇌ C=CCNC(=O)COC: -42.4, -33.2
C#CCNC(=O)COC + O (water) ⇌ C#CCN (aminomethylacetylene) + COCC(=O)O: 7.9, 6.8
CC(=O)C1CCC(O)CC1C=O + C#N (hydrogen cyanide) ⇌ CC(O)(C#N)C1CCC(O)CC1C=O: -7.9, 4.7
CC(=O)C1CCC(O)CC1C=O + CN (methylamine) ⇌ CN=CC1CC(O)CCC1C(C)=O + O (water): -5.6, -4.1
COC(C)(O)CN + ClCl (chlorine) ⇌ CC(O)(CN)OCCl + Cl (hydrogen chloride): -32.2, -31.4
COC(C)(O)CN + ClCl (chlorine) ⇌ COC(C)(O)C(N)Cl + Cl (hydrogen chloride): -31.7, -31.0